A distorted molecule, calculated positions (Å) and forces (eV/Å, ±0.009). Atoms in the order of the SMILES, hydrogens last

NC[C@H]1C[C@H]1C(=O)O:

Energy above the relaxed shape: 3.877 eV

N1: at (0.020, -2.173, -0.460); force (-0.871, 1.142, 1.257)
C2: at (-0.014, -1.180, 0.676); force (-4.613, -10.428, 1.683)
C3: at (-0.873, -0.186, 0.407); force (-9.297, 1.300, -0.799)
C4: at (-0.928, 1.065, 1.126); force (-1.457, 1.772, -0.771)
C5: at (-0.434, 0.986, -0.293); force (-4.031, 2.640, -2.907)
C6: at (0.878, 1.073, -0.753); force (9.845, 2.207, 3.539)
O7: at (2.024, 1.057, -0.010); force (-5.831, -0.899, -2.792)
O8: at (1.064, 1.471, -1.988); force (-2.456, -0.185, -1.683)
H9: at (0.515, -1.688, -1.155); force (0.819, 0.305, -1.519)
H10: at (0.541, -2.994, -0.233); force (0.399, -0.292, 0.339)
H11: at (0.829, -0.950, 1.026); force (6.940, 2.172, 2.379)
H12: at (-0.518, -1.866, 1.616); force (1.257, 1.790, -2.237)
H13: at (-2.014, -0.518, 0.198); force (2.951, 0.406, -0.208)
H14: at (-0.143, 1.212, 1.666); force (4.903, 0.519, 3.626)
H15: at (-1.638, 1.823, 1.537); force (-0.468, -1.401, -1.339)
H16: at (-1.177, 1.448, -1.013); force (1.123, -0.894, 0.641)
H17: at (1.959, 1.520, -2.305); force (0.785, -0.154, 0.791)